## Conformers, calculated (isolated molecules, atoms numbered as in the SMILES, hydrogens last, ±0.4 kJ/mol)

### O=C(O)CCC(=O)OCS

conformer	shape	energy above the lowest (kJ/mol)
1	O1-C2-O3-H11 1°; O1-C2-C4-C5 -4°; C2-C4-C5-C6 -66°; C4-C5-C6-O7 -23°; C5-C6-O8-C9 178°	0.00
2	O1-C2-O3-H11 0°; O1-C2-C4-C5 1°; C2-C4-C5-C6 -180°; C4-C5-C6-O7 -5°; C5-C6-O8-C9 178°	4.31
3	O1-C2-O3-H11 -1°; O1-C2-C4-C5 157°; C2-C4-C5-C6 -61°; C4-C5-C6-O7 -6°; C5-C6-O8-C9 178°	6.84
4	O1-C2-O3-H11 1°; O1-C2-C4-C5 -6°; C2-C4-C5-C6 -65°; C4-C5-C6-O7 -21°; C5-C6-O8-C9 -180°	9.48
5	O1-C2-O3-H11 0°; O1-C2-C4-C5 119°; C2-C4-C5-C6 179°; C4-C5-C6-O7 -7°; C5-C6-O8-C9 -179°	9.64

### O=C(O)CCC(=O)OC[N+](=O)[O-]

conformer	shape	energy above the lowest (kJ/mol)
1	O1-C2-O3-H13 1°; O1-C2-C4-C5 -4°; C2-C4-C5-C6 -66°; C4-C5-C6-O7 -21°; C5-C6-O8-C9 174°	0.00
2	O1-C2-O3-H13 0°; O1-C2-C4-C5 3°; C2-C4-C5-C6 -176°; C4-C5-C6-O7 5°; C5-C6-O8-C9 176°	5.43
3	O1-C2-O3-H13 0°; O1-C2-C4-C5 -2°; C2-C4-C5-C6 59°; C4-C5-C6-O7 -153°; C5-C6-O8-C9 176°	6.00
4	O1-C2-O3-H13 -1°; O1-C2-C4-C5 162°; C2-C4-C5-C6 -63°; C4-C5-C6-O7 -10°; C5-C6-O8-C9 173°	8.34

### O=C(O)CCOC(=O)CCc1ccccc1

conformer	shape	energy above the lowest (kJ/mol)
1	O1-C2-O3-H17 8°; O1-C2-C4-C5 -132°; C2-C4-C5-O6 55°; C4-C5-O6-C7 -158°; C5-O6-C7-O8 -6°	0.00
2	O1-C2-O3-H17 0°; O1-C2-C4-C5 4°; C2-C4-C5-O6 -172°; C4-C5-O6-C7 -78°; C5-O6-C7-O8 -3°	2.19
3	O1-C2-O3-H17 0°; O1-C2-C4-C5 23°; C2-C4-C5-O6 69°; C4-C5-O6-C7 166°; C5-O6-C7-O8 5°	5.42
4	O1-C2-O3-H17 3°; O1-C2-C4-C5 -177°; C2-C4-C5-O6 66°; C4-C5-O6-C7 77°; C5-O6-C7-O8 -2°	5.99
5	O1-C2-O3-H17 0°; O1-C2-C4-C5 -1°; C2-C4-C5-O6 175°; C4-C5-O6-C7 80°; C5-O6-C7-O8 0°	6.13

### O=C(O)CCOC(=O)Cc1ccccc1

conformer	shape	energy above the lowest (kJ/mol)
1	O1-C2-O3-H16 7°; O1-C2-C4-C5 -137°; C2-C4-C5-O6 52°; C4-C5-O6-C7 -146°; C5-O6-C7-O8 -13°	0.00
2	O1-C2-O3-H16 -1°; O1-C2-C4-C5 -23°; C2-C4-C5-O6 -69°; C4-C5-O6-C7 -177°; C5-O6-C7-O8 0°	4.79
3	O1-C2-O3-H16 -3°; O1-C2-C4-C5 131°; C2-C4-C5-O6 -52°; C4-C5-O6-C7 -76°; C5-O6-C7-O8 -3°	5.46
4	O1-C2-O3-H16 0°; O1-C2-C4-C5 -1°; C2-C4-C5-O6 174°; C4-C5-O6-C7 79°; C5-O6-C7-O8 -1°	7.82
5	O1-C2-O3-H16 -1°; O1-C2-C4-C5 -20°; C2-C4-C5-O6 -69°; C4-C5-O6-C7 -81°; C5-O6-C7-O8 1°	7.87

### O=C(O)CCOC(=O)Cc1cccs1

conformer	shape	energy above the lowest (kJ/mol)
1	O1-C2-O3-H15 -7°; O1-C2-C4-C5 136°; C2-C4-C5-O6 -51°; C4-C5-O6-C7 144°; C5-O6-C7-O8 14°	0.00
2	O1-C2-O3-H15 0°; O1-C2-C4-C5 0°; C2-C4-C5-O6 -176°; C4-C5-O6-C7 -80°; C5-O6-C7-O8 -5°	3.54
3	O1-C2-O3-H15 0°; O1-C2-C4-C5 4°; C2-C4-C5-O6 -171°; C4-C5-O6-C7 -77°; C5-O6-C7-O8 -3°	3.91
4	O1-C2-O3-H15 -1°; O1-C2-C4-C5 -21°; C2-C4-C5-O6 -68°; C4-C5-O6-C7 -180°; C5-O6-C7-O8 1°	5.16
5	O1-C2-O3-H15 -1°; O1-C2-C4-C5 -21°; C2-C4-C5-O6 -67°; C4-C5-O6-C7 -83°; C5-O6-C7-O8 3°	5.76

### O=C(O)COC(=O)CC(=O)OO

conformer	shape	energy above the lowest (kJ/mol)
1	O1-C2-O3-H13 0°; O1-C2-C4-O5 2°; C2-C4-O5-C6 75°; C4-O5-C6-O7 5°; O5-C6-C8-C9 -47°; hydrogen bond O12-H···O10 1.85 Å	0.00
2	O1-C2-O3-H13 1°; O1-C2-C4-O5 -2°; C2-C4-O5-C6 -73°; C4-O5-C6-O7 -5°; O5-C6-C8-C9 38°; hydrogen bond O12-H···O10 1.85 Å	1.97
3	O1-C2-O3-H13 0°; O1-C2-C4-O5 1°; C2-C4-O5-C6 74°; C4-O5-C6-O7 5°; O5-C6-C8-C9 -30°; hydrogen bond O12-H···O10 1.85 Å	2.02
4	O1-C2-O3-H13 0°; O1-C2-C4-O5 -4°; C2-C4-O5-C6 -74°; C4-O5-C6-O7 -4°; O5-C6-C8-C9 -32°; hydrogen bond O12-H···O10 1.85 Å	4.05
5	O1-C2-O3-H13 1°; O1-C2-C4-O5 -5°; C2-C4-O5-C6 -70°; C4-O5-C6-O7 -3°; O5-C6-C8-C9 -134°; hydrogen bond O12-H···O1 1.91 Å	4.49